Computed geometry and vibrations (gas phase, Å, at the energy minimum)

C[C@@](O)(c1cncnn1)N1CCCN[C@@]1(CO)[N+](=O)[O-], C10H16N6O4

Frequencies (harmonic, cm-1): 45, 52, 66, 68, 91, 148, 154, 168, 186, 202, 213, 251, 263, 287, 299, 314, 334, 354, 370, 380, 390, 414, 448, 470, 499, 506, 534, 566, 612, 616, 642, 664, 706, 728, 752, 785, 794, 824, 832, 885, 901, 923, 934, 948, 959, 1016, 1022, 1031, 1070, 1071, 1098, 1118, 1121, 1137, 1146, 1161, 1167, 1196, 1210, 1222, 1234, 1271, 1285, 1297, 1322, 1351, 1369, 1374, 1388, 1395, 1409, 1415, 1418, 1430, 1442, 1473, 1484, 1494, 1501, 1509, 1518, 1521, 1521, 1573, 1587, 1611, 3023, 3054, 3066, 3068, 3076, 3098, 3116, 3124, 3130, 3150, 3170, 3179, 3215, 3587, 3660, 3726
Zero-point energy: 759.6 kJ/mol
Entropy at 298.15 K (vibrations below 60 cm^-1 counted as 60): 563.4 J/(mol K)
Rotational constants (GHz): 0.601, 0.273, 0.261

36
C[C@@](O)(c1cncnn1)N1CCCN[C@@]1(CO)[N+](=O)[O-]
N 1.60 1.44 -1.33
H 0.28 3.46 -0.39
C 0.32 -3.96 2.03
H 1.83 -1.29 0.99
C 0.10 1.50 -0.80
C -0.81 1.77 -2.02
H -2.07 -1.90 -0.79
N -0.81 -3.98 1.34
O -2.16 1.63 -1.66
H 0.45 -0.54 -2.67
C -0.15 1.37 2.15
C 0.58 -1.25 -1.86
H 1.70 2.11 1.30
C 1.08 -2.07 1.09
N -1.01 -2.99 0.47
H -1.26 -0.40 1.58
H -0.54 1.12 -2.85
N 1.30 -3.04 1.96
H 0.33 -2.23 -2.25
N -0.14 0.30 -0.04
H -2.33 0.69 -1.54
O -1.71 -1.08 -1.16
H 0.46 -4.78 2.72
N 0.03 2.61 0.08
H 0.52 0.72 2.71
H -0.83 1.84 2.87
C -0.97 0.56 1.15
C -0.37 -0.96 -0.70
H 1.62 -1.24 -1.54
H -1.88 1.09 0.88
H -0.65 2.79 -2.34
H 0.64 3.39 1.90
O 1.83 2.11 -2.33
C 0.66 2.43 1.39
C -0.10 -2.05 0.34
O 2.44 0.86 -0.67

OCC[C@@]12CCN[C@@H]1CC[C@@H]2O[C@H](O)CN1CCc2n[nH]cc2C1, C17H28N4O3

Frequencies (harmonic, cm-1): 16, 18, 28, 55, 65, 85, 94, 103, 138, 159, 182, 202, 212, 224, 243, 246, 264, 279, 291, 308, 312, 327, 384, 390, 406, 429, 460, 482, 487, 491, 539, 554, 559, 574, 640, 651, 671, 679, 708, 714, 762, 784, 790, 799, 819, 828, 840, 856, 885, 908, 916, 948, 949, 957, 961, 965, 990, 1007, 1017, 1024, 1027, 1048, 1057, 1068, 1070, 1086, 1092, 1102, 1114, 1120, 1136, 1141, 1145, 1161, 1172, 1174, 1184, 1209, 1214, 1225, 1232, 1234, 1250, 1253, 1272, 1278, 1287, 1293, 1302, 1311, 1314, 1320, 1334, 1340, 1352, 1354, 1360, 1374, 1378, 1380, 1394, 1404, 1411, 1413, 1424, 1437, 1439, 1464, 1469, 1481, 1485, 1487, 1489, 1501, 1502, 1506, 1508, 1512, 1517, 1538, 1541, 1624, 2913, 2927, 2982, 2989, 2994, 3021, 3029, 3040, 3044, 3050, 3050, 3054, 3057, 3066, 3069, 3082, 3083, 3092, 3099, 3101, 3125, 3126, 3144, 3262, 3530, 3537, 3692, 3848
Zero-point energy: 1202.1 kJ/mol
Entropy at 298.15 K (vibrations below 60 cm^-1 counted as 60): 641.9 J/(mol K)
Rotational constants (GHz): 0.474, 0.102, 0.097

52
OCC[C@@]12CCN[C@@H]1CC[C@@H]2O[C@H](O)CN1CCc2n[nH]cc2C1
H -1.99 0.85 -2.00
H 2.22 1.02 -1.80
C -3.84 -0.48 1.31
H -2.03 -3.47 1.28
H 1.96 3.15 -0.47
O -0.01 2.15 -1.19
C 4.20 1.22 1.93
H -4.53 -2.11 0.59
H 4.31 0.41 -0.06
H -0.85 2.38 -0.78
C 3.58 0.52 0.76
H -3.15 -1.02 1.98
H -3.53 -3.94 -0.79
H -4.24 0.35 1.88
H 2.00 -0.42 -0.81
H 3.26 -0.49 1.03
N 5.29 1.89 3.69
C 3.94 2.57 2.22
C -2.33 -2.34 -2.68
H 5.88 1.96 4.50
H -2.80 -0.50 -3.68
C 2.77 2.68 0.08
N -3.23 -3.05 -0.40
H -1.11 -0.96 -3.89
C -1.29 -1.76 0.13
H -2.38 0.84 0.50
H -4.11 -1.64 -1.67
C -1.59 -0.16 -1.93
C 0.31 0.82 -0.88
C -2.26 -0.91 -0.73
N 4.60 2.98 3.29
H -2.92 -2.92 -3.40
C -1.91 -3.16 0.25
N 2.41 1.28 0.31
C -1.94 -0.96 -3.19
C -3.11 -2.01 -1.41
O -0.17 -0.07 -1.85
H -1.44 -2.92 -2.43
H 5.57 -0.13 3.09
H 3.43 4.39 1.23
H -3.79 0.59 -0.53
H 3.68 2.73 -0.55
H -0.31 -1.82 -0.36
H -1.14 -1.30 1.10
H -0.10 0.56 0.10
C 3.01 3.40 1.40
O -4.93 -1.30 0.96
H -1.27 -3.90 -0.25
C 5.08 0.81 2.90
C -3.07 0.07 0.12
H 2.06 3.52 1.92
C 1.81 0.65 -0.85